Electron affinities of radicals (calculated, isolated molecules, 298.15 K, ±0.4 kcal/mol)

radical: anion | electron affinity (kcal/mol)
[CH2]S(=O)CC(=O)O: [CH2-]S(=O)CC(=O)O | 61.9
CS(=O)[CH]C(=O)O: CS(=O)[CH-]C(=O)O | 65.4
CS(=O)CC([O])=O: CS(=O)CC(=O)[O-] | 95.1
C[Si](C)(C)[CH]C(=O)O: C[Si](C)(C)[CH-]C(=O)O | 52.1
C[Si](C)(C)CC([O])=O: C[Si](C)(C)CC(=O)[O-] | 77.6
N#C[CH]C(=O)O: N#C[CH-]C(=O)O | 67.8
N#CCC([O])=O: N#CCC(=O)[O-] | 95.6
N[CH]C(=O)O: N[CH-]C(=O)O | 24.3
[O]C(=O)CBr: O=C([O-])CBr | 89.2
O=C(O)[CH]Br: O=C(O)[CH-]Br | 48.7
[O]C(=O)CCl: O=C([O-])CCl | 88.6
O=C(O)[CH]Cl: O=C(O)[CH-]Cl | 46.3